Distorted molecules, computed positions (Å) and forces (eV/Å, ±0.009). Atoms in the order of the SMILES, hydrogens last

## C[C@H]1C=C(C(N)=O)C1

Energy above the relaxed shape: 0.321 eV

atom x y z Fx Fy Fz
C1 -1.943 -0.856 -1.327 0.020 0.001 0.029
C2 -0.585 -1.109 -0.702 0.575 0.365 -0.662
C3 0.586 -0.193 -1.223 -2.764 -0.542 7.095
C4 0.741 0.311 0.076 0.130 -0.574 -2.443
C5 1.709 1.313 0.569 -0.078 -0.037 0.099
N6 1.616 1.573 1.901 -0.014 -0.003 0.040
O7 2.520 1.858 -0.157 0.041 0.024 -0.038
C8 -0.362 -0.505 0.726 0.298 0.096 -0.686
H9 -2.717 -1.433 -0.821 -0.021 -0.003 0.014
H10 -2.202 0.201 -1.259 0.004 -0.011 0.000
H11 -1.946 -1.138 -2.379 -0.001 -0.003 0.000
H12 -0.333 -2.170 -0.746 -0.002 0.005 0.004
H13 1.029 -0.036 -2.099 1.746 0.630 -3.415
H14 0.940 1.113 2.479 0.018 0.014 -0.010
H15 2.243 2.243 2.305 0.014 0.017 0.018
H16 -0.043 -1.221 1.484 0.023 0.004 -0.022
H17 -1.214 0.065 1.097 0.012 0.016 -0.021

## N#C[C@H](CC(F)(F)F)C1CCC1

Energy above the relaxed shape: 2.292 eV

atom x y z Fx Fy Fz
N1 1.939 1.884 1.513 8.551 4.289 2.852
C2 1.001 1.434 1.197 -9.378 -5.070 -2.754
C3 -0.241 0.676 0.772 -0.285 9.548 -2.737
C4 -0.731 -0.122 1.773 0.352 -6.766 2.041
C5 -2.073 -0.775 1.602 -1.318 1.250 -3.312
F6 -3.021 0.147 1.356 -0.009 0.931 -0.567
F7 -2.193 -1.650 0.522 0.926 0.799 1.154
F8 -2.514 -1.377 2.620 0.022 -2.075 2.814
C9 -0.045 0.233 -0.564 2.180 -4.355 -3.874
C10 0.691 0.909 -1.785 -1.762 4.213 0.776
C11 1.363 -0.325 -2.193 0.533 -1.926 1.177
C12 1.073 -0.900 -0.730 -0.013 0.280 -1.669
H13 -1.036 1.586 0.552 1.551 -1.577 1.046
H14 -0.020 -1.029 1.777 -0.836 0.851 0.432
H15 -0.640 0.288 2.728 -0.290 0.744 1.459
H16 -0.914 -0.231 -1.007 -0.605 0.062 0.314
H17 -0.035 1.388 -2.545 1.265 -0.493 1.200
H18 1.374 1.700 -1.352 -0.522 -0.746 -0.835
H19 0.835 -0.859 -2.954 -0.579 -0.393 -0.301
H20 2.394 -0.320 -2.512 0.319 0.354 0.131
H21 1.949 -0.772 -0.127 0.381 0.459 0.553
H22 0.817 -1.943 -0.685 -0.479 -0.379 0.103